## Computed conformers (isolated molecules, atoms numbered as in the SMILES, hydrogens last, from a machine-learned potential, ±0.004 eV)

### C=CC[C@@H]1CC[C@H](CC)C1

conformer  shape                                                   ΔE (eV)
1          C1-C2-C3-C4 -117°; C2-C3-C4-C5 -177°; C6-C7-C8-C9 63°   0.000
2          C1-C2-C3-C4 119°; C2-C3-C4-C5 -64°; C6-C7-C8-C9 63°     0.001
3          C1-C2-C3-C4 -118°; C2-C3-C4-C5 -177°; C6-C7-C8-C9 178°  0.001
4          C1-C2-C3-C4 118°; C2-C3-C4-C5 -63°; C6-C7-C8-C9 178°    0.003
5          C1-C2-C3-C4 116°; C2-C3-C4-C5 -179°; C6-C7-C8-C9 63°    0.008

### C=CC[C@@H]1CC[C@@H](CCO)C1

conformer  shape                                                                                           ΔE (eV)
1          C1-C2-C3-C4 -118°; C2-C3-C4-C5 -177°; C6-C7-C8-C9 -60°; C7-C8-C9-O10 -61°; C8-C9-O10-H27 -178°  0.000
2          C1-C2-C3-C4 -119°; C2-C3-C4-C5 -176°; C6-C7-C8-C9 -179°; C7-C8-C9-O10 64°; C8-C9-O10-H27 -68°   0.005
3          C1-C2-C3-C4 117°; C2-C3-C4-C5 -178°; C6-C7-C8-C9 -60°; C7-C8-C9-O10 -61°; C8-C9-O10-H27 -179°   0.005
4          C1-C2-C3-C4 118°; C2-C3-C4-C5 -63°; C6-C7-C8-C9 -177°; C7-C8-C9-O10 179°; C8-C9-O10-H27 178°    0.009
5          C1-C2-C3-C4 118°; C2-C3-C4-C5 -63°; C6-C7-C8-C9 -60°; C7-C8-C9-O10 -63°; C8-C9-O10-H27 66°      0.011

### C=CC[C@@H]1CC[C@H](CF)C1

conformer  shape                                                   ΔE (eV)
1          C1-C2-C3-C4 -121°; C2-C3-C4-C5 -178°; C6-C7-C8-F9 -57°  0.000
2          C1-C2-C3-C4 118°; C2-C3-C4-C5 -64°; C6-C7-C8-F9 179°    0.009
3          C1-C2-C3-C4 115°; C2-C3-C4-C5 178°; C6-C7-C8-F9 -60°    0.015
4          C1-C2-C3-C4 109°; C2-C3-C4-C5 53°; C6-C7-C8-F9 66°      0.026
5          C1-C2-C3-C4 -114°; C2-C3-C4-C5 64°; C6-C7-C8-F9 179°    0.042

### C=CC[C@@H]1CC[C@@H](NC(C)=O)C1

conformer  shape                                                                      ΔE (eV)
1          C1-C2-C3-C4 118°; C2-C3-C4-C5 -63°; C6-C7-N8-C9 -171°; C7-N8-C9-C10 180°   0.000
2          C1-C2-C3-C4 -120°; C2-C3-C4-C5 -179°; C6-C7-N8-C9 64°; C7-N8-C9-C10 -178°  0.002
3          C1-C2-C3-C4 118°; C2-C3-C4-C5 -64°; C6-C7-N8-C9 66°; C7-N8-C9-C10 180°     0.002
4          C1-C2-C3-C4 119°; C2-C3-C4-C5 -61°; C6-C7-N8-C9 -165°; C7-N8-C9-C10 -179°  0.003
5          C1-C2-C3-C4 115°; C2-C3-C4-C5 180°; C6-C7-N8-C9 -78°; C7-N8-C9-C10 -177°   0.011